# Conformers, computed (gas phase, atoms numbered as in the SMILES, hydrogens last, ±0.4 kJ/mol)

## c1ccc(/N=N/c2cc3ccccc3cn2)cc1

conformer: shape, energy above the lowest (kJ/mol)
1: C3-C4-N5-N6 -178°; N5-N6-C7-C8 -19°, 0.0
2: C3-C4-N5-N6 5°; N5-N6-C7-C8 24°, 0.2

## c1ccc(/N=N/c2cccc3ccncc23)nc1

1: C3-C4-N5-N6 -14°; N5-N6-C7-C8 -12°, 0.0
2: C3-C4-N5-N6 7°; N5-N6-C7-C8 6°, 0.0
3: C3-C4-N5-N6 4°; N5-N6-C7-C8 -160°, 9.9

## c1ccc(/N=N/c2ccco2)cc1

1: C3-C4-N5-N6 -179°; N5-N6-C7-C8 -180°, 0.0
2: C3-C4-N5-N6 0°; N5-N6-C7-C8 0°, 0.1